Vibrations (calculated, isolated molecules, harmonic)

**COCC[C@@H](O)CN, C5H13NO2**

Vibrational wavenumbers, cm⁻¹: 55, 89, 114, 143, 209, 236, 257, 285, 329, 344, 477, 497, 534, 562, 835, 839, 908, 931, 974, 1025, 1071, 1085, 1134, 1159, 1165, 1180, 1200, 1223, 1260, 1290, 1318, 1346, 1381, 1393, 1411, 1425, 1463, 1468, 1485, 1489, 1501, 1513, 1530, 1671, 2948, 2981, 3004, 3021, 3037, 3042, 3064, 3086, 3094, 3146, 3496, 3579, 3769
Zero-point energy: 118.7 kcal/mol
Entropy at 298.15 K (vibrations below 60 cm^-1 counted as 60): 404.5 J/(mol K)
Rotational constants (GHz): 5.204, 0.912, 0.821

**CO[C@@](O)(CC#N)C(F)F, C5H7F2NO2**

Vibrational wavenumbers, cm⁻¹: 68, 74, 100, 134, 189, 216, 223, 281, 358, 367, 378, 421, 432, 508, 565, 641, 685, 789, 901, 969, 1056, 1088, 1132, 1140, 1179, 1187, 1213, 1235, 1284, 1318, 1386, 1406, 1455, 1473, 1477, 1514, 1523, 2301, 3038, 3094, 3116, 3124, 3153, 3164, 3776
Zero-point energy: 78.8 kcal/mol
Entropy at 298.15 K (vibrations below 60 cm^-1 counted as 60): 421.9 J/(mol K)
Rotational constants (GHz): 1.811, 1.064, 0.865

**C[C@@](C(=O)O)(c1nnc[nH]1)N(N)C[C@@H]1CCSC[C@@H]2S[C@@H]2C1, C13H21N5O2S2**

Vibrational wavenumbers, cm⁻¹: 20, 30, 36, 51, 72, 103, 113, 137, 158, 165, 183, 195, 216, 228, 243, 253, 256, 283, 289, 310, 340, 347, 375, 389, 403, 406, 425, 446, 485, 512, 524, 558, 642, 654, 672, 677, 705, 708, 730, 739, 758, 768, 775, 832, 849, 851, 864, 875, 898, 909, 933, 951, 968, 977, 1007, 1020, 1023, 1034, 1050, 1051, 1066, 1101, 1104, 1122, 1133, 1146, 1157, 1165, 1186, 1216, 1219, 1233, 1235, 1242, 1252, 1269, 1276, 1282, 1309, 1331, 1354, 1369, 1379, 1386, 1393, 1406, 1409, 1421, 1428, 1432, 1442, 1463, 1470, 1482, 1491, 1497, 1506, 1512, 1524, 1562, 1675, 1818, 3010, 3018, 3031, 3048, 3051, 3058, 3061, 3070, 3095, 3108, 3114, 3125, 3130, 3133, 3150, 3158, 3283, 3414, 3478, 3576, 3607
Zero-point energy: 222.5 kcal/mol
Entropy at 298.15 K (vibrations below 60 cm^-1 counted as 60): 626.8 J/(mol K)
Rotational constants (GHz): 0.405, 0.138, 0.127

**C[C@@](C(=O)O)(c1nnc[nH]1)N(N)C[C@@H]1CCSC[C@@H]2S[C@H]2C1, C13H21N5O2S2**

Vibrational wavenumbers, cm⁻¹: 19, 30, 41, 48, 70, 73, 86, 132, 172, 184, 188, 199, 216, 234, 249, 256, 259, 278, 283, 301, 318, 344, 348, 369, 379, 397, 412, 441, 464, 478, 488, 576, 650, 661, 664, 678, 716, 732, 738, 749, 761, 769, 775, 830, 847, 849, 863, 892, 914, 931, 955, 970, 981, 1001, 1021, 1026, 1044, 1047, 1067, 1086, 1104, 1107, 1110, 1120, 1126, 1140, 1150, 1158, 1166, 1188, 1205, 1224, 1234, 1240, 1251, 1261, 1297, 1301, 1308, 1328, 1346, 1359, 1366, 1378, 1391, 1406, 1411, 1428, 1441, 1445, 1470, 1476, 1483, 1490, 1495, 1496, 1503, 1514, 1521, 1559, 1659, 1796, 2956, 3009, 3021, 3031, 3052, 3058, 3068, 3079, 3089, 3092, 3117, 3120, 3137, 3144, 3147, 3171, 3179, 3279, 3482, 3560, 3586
Zero-point energy: 222.1 kcal/mol
Entropy at 298.15 K (vibrations below 60 cm^-1 counted as 60): 632.9 J/(mol K)
Rotational constants (GHz): 0.413, 0.131, 0.123

**C[C@@](C(=O)O)(c1nnc[nH]1)N(N)C[C@@H]1CCSC[C@H]2S[C@@H]2C1, C13H21N5O2S2**

Vibrational wavenumbers, cm⁻¹: 15, 32, 37, 54, 84, 103, 123, 136, 146, 155, 175, 191, 207, 232, 248, 256, 275, 284, 297, 309, 328, 341, 363, 369, 376, 397, 402, 438, 469, 485, 538, 540, 657, 657, 666, 690, 708, 726, 728, 754, 766, 775, 790, 828, 847, 850, 864, 877, 891, 904, 934, 940, 973, 974, 1018, 1030, 1034, 1044, 1061, 1081, 1100, 1105, 1110, 1120, 1134, 1138, 1155, 1162, 1180, 1196, 1202, 1215, 1229, 1246, 1253, 1261, 1270, 1301, 1308, 1310, 1332, 1344, 1351, 1371, 1376, 1392, 1406, 1413, 1434, 1442, 1448, 1471, 1476, 1488, 1495, 1501, 1508, 1514, 1529, 1564, 1664, 1820, 3005, 3030, 3036, 3040, 3048, 3053, 3057, 3080, 3083, 3104, 3112, 3117, 3130, 3133, 3150, 3151, 3281, 3426, 3501, 3575, 3601
Zero-point energy: 222.3 kcal/mol
Entropy at 298.15 K (vibrations below 60 cm^-1 counted as 60): 629.0 J/(mol K)
Rotational constants (GHz): 0.482, 0.113, 0.097

**CC/C(Cc1ccc(OC)cc1)=N/O, C11H15NO2**

Vibrational wavenumbers, cm⁻¹: 16, 37, 56, 76, 105, 157, 194, 216, 230, 262, 283, 305, 348, 388, 389, 423, 427, 457, 515, 524, 596, 621, 646, 718, 761, 795, 812, 830, 845, 861, 933, 953, 960, 978, 1022, 1033, 1084, 1098, 1108, 1126, 1169, 1183, 1199, 1213, 1229, 1250, 1289, 1295, 1325, 1335, 1354, 1377, 1418, 1422, 1456, 1480, 1480, 1488, 1500, 1506, 1511, 1518, 1555, 1629, 1663, 1714, 3020, 3020, 3052, 3053, 3057, 3088, 3124, 3129, 3136, 3157, 3172, 3186, 3207, 3218, 3850
Zero-point energy: 153.3 kcal/mol
Entropy at 298.15 K (vibrations below 60 cm^-1 counted as 60): 497.2 J/(mol K)
Rotational constants (GHz): 1.299, 0.328, 0.310